A relaxed molecule: computed positions (pm); atoms in the order of the SMILES, hydrogens last

atom x y z
F1 87.9 -36.7 319.4
C2 145.8 38.6 225.9
F3 127.5 166.2 259.4
F4 277.4 14.1 229.8
C5 92.6 8.1 88.0
N6 -49.6 34.9 84.6
C7 -110.4 15.1 -22.8
O8 -45.5 -31.0 -136.3
C9 -123.3 -49.1 -246.2
F10 -182.1 64.1 -283.9
F11 -219.3 -138.3 -224.0
F12 -46.3 -92.1 -343.5
H13 147.2 70.1 16.9
H14 114.6 -96.4 66.2
H15 -216.6 32.6 -33.6

Bonds of each atom but hydrogen, with their lengths:
F1: C2 133.3
C2: F1 133.3, F3 133.2, F4 133.9, C5 150.9
F3: C2 133.2
F4: C2 133.9
C5: C2 150.9, N6 144.7, H13 109.0, H14 109.0
N6: C5 144.7, C7 125.0
C7: N6 125.0, O8 138.6, H15 108.2
O8: C7 138.6, C9 135.9
C9: O8 135.9, F10 133.0, F11 132.9, F12 131.3
F10: C9 133.0
F11: C9 132.9
F12: C9 131.3

Double bond: N6=C7

SMILES: FC(F)(F)C/N=C\OC(F)(F)F